Relaxed molecules, calculated positions (nm). Atoms in no particular order

atom x y z
C1 0.0617 0.0763 -0.0504
H2 -0.2769 -0.1685 0.2580
C3 -0.1182 -0.0424 0.0642
C4 0.1353 0.1087 -0.1775
H5 -0.0868 -0.0436 -0.1476
H6 -0.3893 -0.2477 0.1352
H7 0.2038 -0.0928 -0.2174
C8 0.0404 0.0894 0.1900
H9 0.1931 0.1889 0.0763
C10 -0.0710 0.0070 0.1863
C11 -0.2356 -0.1299 0.0534
H12 -0.2675 -0.1514 -0.0479
H13 0.1786 0.2086 -0.1697
H14 0.0649 0.1109 -0.2607
C15 -0.0506 -0.0063 -0.0525
C16 0.1066 0.1240 0.0725
C17 0.2457 0.0072 -0.2066
C18 -0.3039 -0.1845 0.1546
H19 0.3177 0.0045 -0.1250
H20 0.2987 0.0322 -0.2983
H21 -0.1221 -0.0179 0.2783
H22 0.0757 0.1277 0.2848

SMILES: C=Cc1cccc(CC)c1

---

atom x y z
O1 0.2569 -0.0450 0.0232
C2 -0.0210 0.1351 0.1979
S3 -0.1841 0.1281 0.1267
H4 -0.2362 -0.0253 0.3052
O5 -0.0410 -0.1748 -0.2909
H6 0.2830 -0.0826 -0.0630
O7 0.0291 -0.0647 -0.0774
H8 0.0216 0.2317 0.1719
C9 -0.2378 -0.0290 0.1965
H10 -0.3398 -0.0453 0.1627
O11 0.0248 0.0585 -0.2948
H12 -0.0034 -0.2611 -0.3108
P13 0.1236 0.0342 0.0076
O14 0.1282 0.1653 -0.0572
H15 -0.0246 0.1223 0.3056
O16 0.0673 0.0298 0.1525
O17 0.2059 -0.1212 -0.2461
H18 0.0555 0.1314 -0.2372
P19 0.0668 -0.0778 -0.2331
H20 -0.1749 -0.1099 0.1606

SMILES: CSCO[P@@](=O)(O)OP(=O)(O)O

---

atom x y z
C1 0.0505 -0.1554 -0.1095
C2 0.0572 0.0639 0.0108
C3 0.1136 0.0327 0.1467
H4 0.0994 -0.0677 0.1836
C5 -0.1495 -0.0178 -0.1138
F6 -0.2359 -0.0269 -0.0115
C7 -0.0079 0.1197 0.1347
H8 0.0028 0.2255 0.1518
H9 -0.1026 0.0778 0.1650
H10 0.2077 0.0783 0.1732
Cl11 0.2128 -0.1949 -0.0708
C12 -0.0082 -0.0425 -0.0694
F13 -0.1625 0.1051 -0.1647
F14 -0.1911 -0.1041 -0.2070
H15 0.1130 0.1351 -0.0485
H16 0.0008 -0.2291 -0.1703

SMILES: FC(F)(F)/C(=C/Cl)C1CC1

---

atom x y z
C1 -0.0876 -0.0670 -0.1523
H2 -0.2237 -0.3040 -0.0067
O3 -0.0954 0.0393 0.1417
C4 0.1070 0.1452 0.0628
C5 -0.1704 -0.2175 0.0323
H6 -0.0102 0.0574 -0.3088
H7 0.2726 0.2540 -0.0179
C8 -0.0635 -0.1727 -0.0646
C9 -0.0298 0.1475 0.0865
C10 -0.0476 0.3645 -0.0128
C11 0.1334 -0.0895 -0.2457
H12 0.2096 -0.0569 -0.3151
H13 -0.1828 -0.0157 -0.1487
C14 -0.0270 -0.0317 0.2348
C15 -0.1142 -0.2597 0.1667
C16 0.1582 -0.1952 -0.1590
C17 -0.0393 -0.1639 0.2506
H18 0.1649 0.0575 0.0876
H19 0.1362 0.4496 -0.0842
H20 -0.2417 -0.1364 0.0471
H21 0.0361 0.0276 0.3002
C22 0.0897 0.3648 -0.0362
C23 0.0100 -0.0255 -0.2424
O24 -0.1261 -0.3747 0.2052
H25 -0.1078 0.4493 -0.0422
H26 -0.2143 0.2536 0.0684
H27 0.2537 -0.2459 -0.1612
C28 0.0603 -0.2367 -0.0692
C29 -0.1081 0.2558 0.0489
H30 0.0113 -0.2083 0.3351
H31 0.0804 -0.3195 -0.0025
C32 0.1663 0.2553 0.0016

SMILES: O=C(/C=C\Oc1ccccc1)Cc1ccccc1

---

atom x y z
C1 -0.0399 -0.1106 0.1130
C2 -0.1550 -0.2180 0.3019
H3 -0.0723 0.1684 -0.0851
C4 0.0697 0.2016 -0.2433
F5 -0.0104 0.1649 -0.3442
C6 0.0731 0.0004 -0.0806
C7 0.1291 0.1179 -0.0064
H8 0.0226 -0.0561 0.1829
C9 -0.1382 -0.2011 0.1702
C10 -0.0238 -0.0926 -0.0187
C11 0.0276 0.1402 -0.1146
F12 0.0661 0.3354 -0.2379
H13 -0.2291 -0.2861 0.3409
H14 -0.1999 -0.2566 0.1005
H15 -0.0946 -0.1635 0.3733
H16 -0.0860 -0.1494 -0.0873
H17 0.2312 0.1457 -0.0276
F18 0.1946 0.1670 -0.2778
H19 0.0962 0.1358 0.0948
H20 0.1394 -0.0436 -0.1540

SMILES: C=C/C=C/[C@@H]1C[C@H]1C(F)(F)F

---

atom x y z
H1 -0.4117 0.0387 -0.0327
C2 -0.2111 0.0047 0.0362
H3 -0.0623 -0.1608 -0.2373
C4 -0.3239 0.2172 0.0475
C5 0.1211 -0.1653 -0.1337
C6 0.0198 -0.2209 -0.2004
H7 0.0616 -0.0097 0.2205
H8 -0.2111 -0.1001 0.0091
H9 -0.0099 0.2387 0.1749
H10 -0.4114 0.2780 0.0297
H11 0.2118 0.0266 -0.1597
H12 0.0170 -0.3271 -0.2202
C13 -0.3241 0.0828 0.0127
N14 0.1352 0.0161 0.0311
H15 0.0353 0.0298 -0.1522
C16 -0.0981 0.1956 0.1293
H17 0.2432 -0.2326 0.0291
H18 -0.2104 0.3780 0.1338
H19 0.3306 -0.2082 -0.1207
H20 0.0037 -0.1281 0.1017
O21 0.2452 0.1339 0.1931
C22 -0.2107 0.2735 0.1060
H23 0.3100 0.1177 0.0014
C24 0.1246 -0.0167 -0.1099
H25 0.2261 -0.3498 -0.1023
C26 0.2354 0.0940 0.0786
C27 -0.0978 0.0604 0.0947
C28 0.2362 -0.2441 -0.0791
C29 0.0257 -0.0226 0.1186

SMILES: C=C(C)CN(C=O)Cc1ccccc1